Geometry and vibrations, calculated (isolated molecules, Å, at the energy minimum)

**CO/C=N/COC, C4H9NO2**

16
CO/C=N/COC C4H9NO2
H 1.32 0.77 -2.82
H 1.42 -0.76 0.46
N 0.06 0.46 -0.56
H 1.72 2.12 -1.74
O -0.69 -0.85 1.27
H 3.03 1.27 -2.61
C 1.19 -0.05 -0.33
H -1.44 0.99 0.74
H -2.59 -1.66 1.44
C -1.81 -1.20 2.05
H -2.23 -0.32 2.56
O 2.28 0.24 -1.06
C 2.07 1.16 -2.12
H -1.83 -0.34 -0.36
H -1.47 -1.91 2.80
C -1.04 0.08 0.27

Vibrational wavenumbers, cm⁻¹: 73, 90, 156, 190, 220, 253, 266, 356, 377, 558, 738, 967, 995, 1012, 1104, 1108, 1152, 1186, 1191, 1214, 1232, 1282, 1292, 1389, 1424, 1475, 1483, 1493, 1502, 1509, 1513, 1527, 1729, 2988, 2999, 3019, 3055, 3056, 3133, 3145, 3171, 3181
Zero-point energy: 358 kJ/mol
Entropy at 298.15 K (vibrations below 60 cm^-1 counted as 60): 372.8 J/(mol K)
Rotational constants (GHz): 11.013, 1.119, 1.036

**C=CO[C@H](/C=C/C=O)C(=O)OC, C8H10O4**

22
C=CO[C@H](/C=C/C=O)C(=O)OC C8H10O4
H 0.36 2.54 -1.01
C -0.10 1.50 0.78
H 0.92 3.63 1.87
C -2.09 -1.61 -1.35
O 1.06 -1.31 -0.08
H -2.17 -1.81 -0.29
O -0.69 0.36 -1.20
C -0.70 0.26 0.19
O -0.16 -1.43 1.81
C 0.37 2.53 0.07
C 0.93 3.69 0.77
H -2.61 -2.27 -2.03
H 1.20 -3.28 0.56
O 1.39 4.66 0.21
H 2.33 -2.16 1.33
H -0.07 1.53 1.86
H -1.33 -0.43 -2.93
C -1.40 -0.60 -1.87
C 1.84 -2.42 0.40
H -1.72 0.14 0.57
H 2.57 -2.61 -0.38
C 0.08 -0.94 0.73

Vibrational wavenumbers, cm⁻¹: 35, 60, 80, 102, 126, 144, 148, 164, 196, 239, 252, 292, 324, 347, 446, 549, 618, 645, 702, 716, 765, 841, 850, 893, 984, 992, 998, 1010, 1022, 1060, 1131, 1154, 1185, 1220, 1240, 1254, 1298, 1319, 1332, 1360, 1370, 1419, 1454, 1480, 1498, 1505, 1680, 1698, 1754, 1793, 2924, 3033, 3070, 3154, 3159, 3177, 3189, 3215, 3220, 3271
Zero-point energy: 450 kJ/mol
Entropy at 298.15 K (vibrations below 60 cm^-1 counted as 60): 476.6 J/(mol K)
Rotational constants (GHz): 1.334, 0.532, 0.443